# Geometry and vibrations, calculated (gas phase, Å, at the energy minimum)

## COc1ccc([P@H]C)cc1, C8H11OP

Harmonic vibrations (cm^-1): 39, 72, 111, 169, 185, 219, 259, 302, 344, 364, 419, 498, 528, 631, 645, 696, 724, 727, 815, 826, 837, 877, 908, 959, 981, 1029, 1033, 1079, 1126, 1133, 1183, 1198, 1214, 1283, 1322, 1327, 1336, 1435, 1473, 1478, 1479, 1507, 1517, 1538, 1616, 1648, 2394, 3024, 3038, 3093, 3129, 3131, 3160, 3173, 3177, 3206, 3221
Zero-point energy: 107.0 kcal/mol
Entropy at 298.15 K (vibrations below 60 cm^-1 counted as 60): 421.1 J/(mol K)
Rotational constants (GHz): 3.507, 0.534, 0.496

21
COc1ccc([P@H]C)cc1 C8H11OP
C 1.120 -1.625 3.282
O 0.306 -1.972 2.178
C 0.310 -1.120 1.122
C 1.055 0.052 1.057
C 0.975 0.849 -0.085
C 0.161 0.509 -1.160
P 0.082 1.635 -2.592
C -1.678 2.183 -2.486
C -0.577 -0.681 -1.073
C -0.505 -1.487 0.046
H 0.813 -0.670 3.713
H 0.984 -2.413 4.014
H 2.172 -1.572 2.995
H 1.696 0.354 1.871
H 1.563 1.757 -0.132
H -0.113 0.646 -3.583
H -1.776 2.867 -1.644
H -2.367 1.352 -2.347
H -1.939 2.723 -3.395
H -1.215 -0.978 -1.896
H -1.067 -2.407 0.115

## COc1ccc([P@H]CC(C)C)cc1, C11H17OP

Harmonic vibrations (cm^-1): 26, 29, 41, 84, 124, 151, 204, 217, 230, 252, 272, 302, 326, 350, 373, 393, 420, 429, 498, 529, 631, 645, 703, 724, 776, 815, 827, 838, 854, 861, 909, 933, 958, 974, 980, 981, 1029, 1072, 1079, 1125, 1131, 1144, 1183, 1197, 1201, 1213, 1238, 1259, 1283, 1327, 1336, 1370, 1374, 1404, 1420, 1435, 1459, 1479, 1494, 1499, 1507, 1510, 1516, 1517, 1537, 1615, 1647, 2395, 3012, 3020, 3024, 3024, 3028, 3073, 3093, 3096, 3102, 3108, 3115, 3160, 3172, 3173, 3204, 3219
Zero-point energy: 160.5 kcal/mol
Entropy at 298.15 K (vibrations below 60 cm^-1 counted as 60): 498.0 J/(mol K)
Rotational constants (GHz): 1.269, 0.330, 0.311

30
COc1ccc([P@H]CC(C)C)cc1 C11H17OP
C 4.452 -1.668 -1.236
O 4.057 -0.380 -0.804
C 2.885 -0.292 -0.124
C 2.068 -1.375 0.180
C 0.886 -1.160 0.890
C 0.494 0.113 1.292
P -1.106 0.314 2.143
C -2.035 1.240 0.828
C -2.440 0.351 -0.349
C -2.951 1.207 -1.501
C -3.490 -0.676 0.059
C 1.337 1.189 0.976
C 2.517 0.995 0.283
H 5.394 -1.532 -1.756
H 3.717 -2.096 -1.919
H 4.596 -2.341 -0.390
H 2.334 -2.377 -0.118
H 0.260 -2.009 1.134
H -0.759 1.448 2.913
H -1.422 2.071 0.472
H -2.930 1.664 1.293
H -1.548 -0.182 -0.693
H -3.237 0.588 -2.352
H -3.829 1.778 -1.192
H -2.191 1.914 -1.835
H -3.146 -1.301 0.882
H -4.404 -0.171 0.380
H -3.744 -1.324 -0.780
H 1.064 2.191 1.281
H 3.172 1.820 0.043

## COc1ccc([P@H]C[C@H]2CO2)cc1, C10H13O2P

Harmonic vibrations (cm^-1): 27, 51, 62, 84, 123, 164, 192, 214, 260, 298, 341, 358, 377, 418, 422, 498, 531, 630, 645, 697, 724, 759, 814, 815, 827, 843, 862, 868, 928, 955, 980, 984, 1029, 1060, 1078, 1113, 1127, 1135, 1156, 1178, 1183, 1200, 1213, 1217, 1248, 1284, 1296, 1325, 1336, 1436, 1436, 1465, 1480, 1507, 1517, 1533, 1539, 1614, 1647, 2394, 3024, 3043, 3094, 3094, 3108, 3123, 3160, 3168, 3177, 3203, 3204, 3219
Zero-point energy: 131.7 kcal/mol
Entropy at 298.15 K (vibrations below 60 cm^-1 counted as 60): 477.4 J/(mol K)
Rotational constants (GHz): 1.255, 0.392, 0.342

26
COc1ccc([P@H]C[C@H]2CO2)cc1 C10H13O2P
C -0.838 -4.170 0.356
O -0.325 -3.152 1.194
C -0.572 -1.869 0.826
C -0.047 -0.885 1.668
C -0.238 0.452 1.375
C -0.964 0.851 0.243
P -1.226 2.588 -0.236
C 0.309 2.911 -1.229
C 1.596 2.597 -0.532
C 2.221 1.283 -0.640
O 2.745 2.401 -1.365
C -1.498 -0.145 -0.570
C -1.302 -1.499 -0.299
H -0.532 -5.109 0.806
H -0.424 -4.097 -0.651
H -1.927 -4.129 0.306
H 0.511 -1.195 2.540
H 0.185 1.201 2.031
H -0.769 3.168 0.971
H 0.234 2.318 -2.142
H 0.283 3.962 -1.525
H 1.803 3.182 0.359
H 1.738 0.527 -1.248
H 2.852 0.917 0.159
H -2.085 0.132 -1.438
H -1.730 -2.239 -0.958

## COc1ccc([P@H]CCCl)cc1, C9H12ClOP

Harmonic vibrations (cm^-1): 23, 40, 74, 83, 124, 155, 204, 213, 255, 294, 296, 346, 390, 417, 497, 531, 629, 645, 682, 709, 728, 753, 814, 827, 837, 843, 885, 954, 980, 997, 1029, 1074, 1077, 1127, 1135, 1151, 1183, 1201, 1213, 1227, 1285, 1306, 1323, 1324, 1337, 1436, 1465, 1480, 1495, 1508, 1517, 1539, 1613, 1648, 2395, 3024, 3051, 3089, 3094, 3101, 3156, 3161, 3167, 3176, 3206, 3220
Zero-point energy: 119.7 kcal/mol
Entropy at 298.15 K (vibrations below 60 cm^-1 counted as 60): 475.3 J/(mol K)
Rotational constants (GHz): 1.138, 0.319, 0.281

24
COc1ccc([P@H]CCCl)cc1 C9H12ClOP
C -2.357 0.271 3.449
O -0.967 0.316 3.187
C -0.591 0.503 1.897
C -1.474 0.690 0.837
C -0.969 0.874 -0.449
C 0.399 0.854 -0.709
P 0.959 1.079 -2.428
C 0.898 -0.667 -3.055
C 1.647 -1.668 -2.210
Cl 1.500 -3.322 -2.890
C 1.269 0.674 0.375
C 0.786 0.507 1.660
H -2.839 -0.526 2.880
H -2.454 0.067 4.510
H -2.834 1.225 3.216
H -2.541 0.707 0.995
H -1.667 1.037 -1.262
H 2.345 1.112 -2.147
H 1.288 -0.660 -4.073
H -0.155 -0.943 -3.119
H 2.710 -1.445 -2.171
H 1.253 -1.716 -1.199
H 2.338 0.664 0.210
H 1.456 0.368 2.497

## COc1ccc([P@H]CCc2ccccc2)cc1, C15H17OP

Harmonic vibrations (cm^-1): 24, 39, 47, 60, 82, 98, 147, 183, 206, 229, 262, 301, 330, 348, 354, 386, 408, 421, 488, 498, 526, 556, 628, 630, 642, 661, 707, 721, 748, 762, 799, 815, 822, 835, 856, 871, 912, 927, 955, 967, 978, 984, 1002, 1017, 1025, 1029, 1050, 1079, 1094, 1126, 1131, 1152, 1172, 1183, 1198, 1199, 1208, 1213, 1234, 1282, 1301, 1326, 1334, 1336, 1356, 1378, 1435, 1458, 1478, 1484, 1493, 1506, 1517, 1532, 1538, 1616, 1631, 1647, 1653, 2393, 3021, 3028, 3036, 3076, 3089, 3091, 3157, 3166, 3168, 3170, 3180, 3181, 3191, 3200, 3202, 3219
Zero-point energy: 176.1 kcal/mol
Entropy at 298.15 K (vibrations below 60 cm^-1 counted as 60): 532.0 J/(mol K)
Rotational constants (GHz): 0.615, 0.363, 0.273

34
COc1ccc([P@H]CCc2ccccc2)cc1 C15H17OP
C 2.816 -2.875 -1.814
O 3.167 -1.625 -1.254
C 2.325 -1.116 -0.316
C 1.176 -1.753 0.137
C 0.381 -1.125 1.096
C 0.704 0.127 1.607
P -0.433 0.910 2.799
C -0.924 2.458 1.895
C -2.172 2.266 1.026
C -2.007 1.214 -0.040
C -1.075 1.381 -1.067
C -0.899 0.401 -2.034
C -1.659 -0.766 -1.994
C -2.591 -0.942 -0.980
C -2.760 0.043 -0.009
C 1.876 0.743 1.145
C 2.680 0.134 0.200
H 2.801 -3.659 -1.054
H 3.581 -3.098 -2.550
H 1.842 -2.828 -2.304
H 0.882 -2.718 -0.245
H -0.518 -1.621 1.437
H 0.555 1.529 3.598
H -0.089 2.823 1.295
H -1.132 3.210 2.659
H -2.423 3.221 0.557
H -3.013 1.993 1.665
H -0.476 2.282 -1.104
H -0.168 0.545 -2.818
H -1.524 -1.528 -2.748
H -3.186 -1.844 -0.940
H -3.481 -0.102 0.785
H 2.160 1.715 1.530
H 3.585 0.604 -0.157

## COc1ccc([P@H]CCl)cc1, C8H10ClOP

Harmonic vibrations (cm^-1): 32, 62, 81, 113, 160, 198, 242, 271, 303, 345, 382, 420, 499, 531, 612, 632, 647, 715, 741, 767, 816, 825, 842, 867, 949, 956, 981, 1029, 1078, 1128, 1136, 1172, 1183, 1200, 1214, 1241, 1286, 1329, 1338, 1437, 1442, 1480, 1507, 1517, 1539, 1614, 1648, 2422, 3024, 3079, 3094, 3145, 3161, 3171, 3190, 3208, 3221
Zero-point energy: 101.8 kcal/mol
Entropy at 298.15 K (vibrations below 60 cm^-1 counted as 60): 446.0 J/(mol K)
Rotational constants (GHz): 1.760, 0.401, 0.362

21
COc1ccc([P@H]CCl)cc1 C8H10ClOP
C -2.623 2.659 -0.775
O -1.580 2.019 -1.485
C -0.971 0.971 -0.876
C -1.309 0.490 0.385
C -0.614 -0.600 0.906
C 0.423 -1.208 0.204
P 1.284 -2.600 0.984
C 2.798 -1.790 1.659
Cl 3.775 -0.832 0.508
C 0.745 -0.709 -1.066
C 0.055 0.362 -1.603
H -2.970 3.462 -1.414
H -3.444 1.969 -0.576
H -2.260 3.073 0.167
H -2.104 0.937 0.961
H -0.896 -0.982 1.879
H 1.893 -3.132 -0.172
H 2.505 -1.119 2.463
H 3.451 -2.559 2.065
H 1.545 -1.162 -1.634
H 0.296 0.750 -2.582